## Acidities (computed, isolated molecules, 298.15 K, ±2 kJ/mol)

### CC(=O)OCOC(C)=O

{"ion_formed": "[CH2-]C(=O)OCOC(C)=O", "atom": "C", "deprotonation_enthalpy_kj_per_mol": 1521.1}

### Sc1ccc(Br)o1

{"ion_formed": "[S-]c1ccc(Br)o1", "atom": "S", "deprotonation_enthalpy_kj_per_mol": 1385.3}

### C=Cc1ccnc(N)n1

{"ion_formed": "C=Cc1ccnc([NH-])n1", "atom": "N", "deprotonation_enthalpy_kj_per_mol": 1510.0}